Reaction enthalpies from bond strengths, calculated (isolated molecules, 298.15 K, bond dissociation enthalpies in kcal/mol, ±0.6 kcal/mol)

CC(=O)c1cc2ccc(C(=O)O)cc2o1 + hydrogen peroxide, OO → O=C(O)O + CC(=O)c1cc2ccc(O)cc2o1: ΔH -65.3 kcal/mol
  broken: C-C in CC(=O)c1cc2ccc(C(=O)O)cc2o1 107.2, O-O in hydrogen peroxide, OO 50.1
  formed: C-O in O=C(O)O 111.2, C-O in CC(=O)c1cc2ccc(O)cc2o1 111.4

CC(=O)c1cc2ccc(C(F)(F)F)cc2o1 + water, O → acetic acid, CC(=O)O + FC(F)(F)c1ccc2ccoc2c1: ΔH -4.9 kcal/mol
  broken: C-C in CC(=O)c1cc2ccc(C(F)(F)F)cc2o1 105.6, O-H in water, O 118.6
  formed: C-O in acetic acid, CC(=O)O 109.3, C-H in FC(F)(F)c1ccc2ccoc2c1 119.8

CC(=O)c1cc2ccc(C)cc2o1 + chloromethane, CCl → methane, C + CC(=O)c1cc2ccc(C)c(Cl)c2o1: ΔH -4.2 kcal/mol
  broken: H-C in CC(=O)c1cc2ccc(C)cc2o1 115.1, C-Cl in chloromethane, CCl 83.6
  formed: H-C in methane, C 104.7, C-Cl in CC(=O)c1cc2ccc(C)c(Cl)c2o1 98.2